**Reaction energies, calculated (gas phase, 298.15 K, from a machine-learned potential, ±0.03 eV)**

reaction: type | ΔH (eV) | ΔG (eV)
- CC(=O)c1ccc(C2CC2)cn1 + methylamine, CN -> CN=C(C)c1ccc(C2CC2)cn1 + water, O: imine formation with methylamine | -0.034 | 0.012